## Effects of one substituent (calculated, isolated molecules, 298.15 K, ±1.9 kJ/mol)

### Bond dissociation enthalpy

substituent: molecule; product; bond dissociation enthalpy (kJ/mol)
- fluoromethyl: O=C(CCF)OC(=O)CCCl; O=C([CH]CCl)OC(=O)CCF + [H]; 394
- chloro: O=C(CCl)OC(=O)CCCl; O=C([CH]CCl)OC(=O)CCl + [H]; 398
- cyclopropyl: O=C(CCCl)OC(=O)CC1CC1; O=C([CH]CCl)OC(=O)CC1CC1 + [H]; 395
- propargyl: C#CCCC(=O)OC(=O)CCCl; C#CCCC(=O)OC(=O)[CH]CCl + [H]; 397
- methylsulfonyl: CS(=O)(=O)CC(=O)OC(=O)CCCl; CS(=O)(=O)CC(=O)OC(=O)[CH]CCl + [H]; 395
- H: CC(=O)OC(=O)CCCl; CC(=O)OC(=O)[CH]CCl + [H]; 398

### Deprotonation enthalpy

substituent: molecule; product; deprotonation enthalpy (kJ/mol)
- formyl: O=CCC(O)CBr; O=C[CH-]C(O)CBr; 1454
- carbamoyl: NC(=O)CC(O)CBr; NC(=O)[CH-]C(O)CBr; 1501
- nitro: O=[N+]([O-])CC(O)CBr; O=[N+]([O-])[CH-]C(O)CBr; 1422
- acetyl: CC(=O)CC(O)CBr; CC(=O)[CH-]C(O)CBr; 1465
- methylsulfonyl: CS(=O)(=O)CC(O)CBr; CS(=O)(=O)[CH-]C(O)CBr; 1487
- carboxy: O=C(O)CC(O)CBr; O=C(O)[CH-]C(O)CBr; 1473
- methoxycarbonyl: COC(=O)CC(O)CBr; COC(=O)[CH-]C(O)CBr; 1487

### Proton affinity

substituent: molecule; product; proton affinity (kJ/mol)
- amino: NC1CCN(F)CC1; NC1CC[NH+](F)CC1; 903
- carboxy: O=C(O)C1CCN(F)CC1; O=C(O)C1CC[NH+](F)CC1; 888
- trifluoromethyl: FN1CCC(C(F)(F)F)CC1; F[NH+]1CCC(C(F)(F)F)CC1; 855
- methyl: CC1CCN(F)CC1; CC1CC[NH+](F)CC1; 886
- hydroxy: OC1CCN(F)CC1; OC1CC[NH+](F)CC1; 889
- ethyl: CCC1CCN(F)CC1; CCC1CC[NH+](F)CC1; 889
- H: FN1CCCCC1; F[NH+]1CCCCC1; 883
- ethynyl: C#CC1CCN(F)CC1; C#CC1CC[NH+](F)CC1; 886
- chloro: FN1CCC(Cl)CC1; F[NH+]1CCC(Cl)CC1; 869
- phenyl: FN1CCC(c2ccccc2)CC1; F[NH+]1CCC(c2ccccc2)CC1; 887
- benzyl: FN1CCC(Cc2ccccc2)CC1; F[NH+]1CCC(Cc2ccccc2)CC1; 891
- fluoro: FC1CCN(F)CC1; FC1CC[NH+](F)CC1; 868